# Conformers, computed (gas phase, atoms numbered as in the SMILES, hydrogens last, from a machine-learned potential, ±0.1 kcal/mol)

## C[Si](C)(C)[C@@H](Br)CC(=O)O

conformer: shape | relative energy (kcal/mol)
- 1: C1-Si2-C5-Br6 177°; Si2-C5-C7-C8 170°; C5-C7-C8-O9 -31°; C7-C8-O10-H23 178° | 0.00
- 2: C1-Si2-C5-Br6 63°; Si2-C5-C7-C8 78°; C5-C7-C8-O9 27°; C7-C8-O10-H23 -177° | 0.32
- 3: C1-Si2-C5-Br6 59°; Si2-C5-C7-C8 179°; C5-C7-C8-O9 134°; C7-C8-O10-H23 180° | 0.52
- 4: C1-Si2-C5-Br6 176°; Si2-C5-C7-C8 67°; C5-C7-C8-O9 -128°; C7-C8-O10-H23 179° | 0.80
- 5: C1-Si2-C5-Br6 -162°; Si2-C5-C7-C8 -59°; C5-C7-C8-O9 37°; C7-C8-O10-H23 -178° | 0.93

## C[Si](C)(C)[C@@H](Br)CC1CCC1

- 1: C1-Si2-C5-Br6 -64°; Si2-C5-C7-C8 174°; C5-C7-C8-C9 -63° | 0.00
- 2: C1-Si2-C5-Br6 55°; Si2-C5-C7-C8 171°; C5-C7-C8-C9 -171° | 0.92
- 3: C1-Si2-C5-Br6 175°; Si2-C5-C7-C8 174°; C5-C7-C8-C9 -172° | 1.07
- 4: C1-Si2-C5-Br6 70°; Si2-C5-C7-C8 -53°; C5-C7-C8-C9 -75° | 1.58

## C[Si](C)(C)C[C@@H](Br)Oc1ccccc1

- 1: C1-Si2-C5-C6 -38°; Si2-C5-C6-Br7 180°; C5-C6-O8-C9 161°; C6-O8-C9-C10 4° | 0.00
- 2: C1-Si2-C5-C6 33°; Si2-C5-C6-Br7 62°; C5-C6-O8-C9 163°; C6-O8-C9-C10 -176° | 1.14
- 3: C1-Si2-C5-C6 67°; Si2-C5-C6-Br7 174°; C5-C6-O8-C9 167°; C6-O8-C9-C10 113° | 1.47
- 4: C1-Si2-C5-C6 -54°; Si2-C5-C6-Br7 -70°; C5-C6-O8-C9 161°; C6-O8-C9-C10 8° | 1.60
- 5: C1-Si2-C5-C6 -165°; Si2-C5-C6-Br7 175°; C5-C6-O8-C9 -55°; C6-O8-C9-C10 166° | 3.22

## C[Si](C)(C)C[C@@H](Br)c1ccc(F)cc1

- 1: C1-Si2-C5-C6 73°; Si2-C5-C6-Br7 175°; C5-C6-C8-C9 -55° | 0.00
- 2: C1-Si2-C5-C6 31°; Si2-C5-C6-Br7 65°; C5-C6-C8-C9 -41° | 1.64
- 3: C1-Si2-C5-C6 -74°; Si2-C5-C6-Br7 -76°; C5-C6-C8-C9 -101° | 3.06

## C[Si](C)(C)C[C@@H](Br)c1ccco1

- 1: C1-Si2-C5-C6 74°; Si2-C5-C6-Br7 175°; C5-C6-C8-C9 131° | 0.00
- 2: C1-Si2-C5-C6 69°; Si2-C5-C6-Br7 170°; C5-C6-C8-C9 -53° | 1.70
- 3: C1-Si2-C5-C6 34°; Si2-C5-C6-Br7 63°; C5-C6-C8-C9 134° | 1.93
- 4: C1-Si2-C5-C6 50°; Si2-C5-C6-Br7 -75°; C5-C6-C8-C9 -116° | 2.81
- 5: C1-Si2-C5-C6 -83°; Si2-C5-C6-Br7 -73°; C5-C6-C8-C9 115° | 3.45

## Cc1ccc([C@@H](Br)CBr)cc1

- 1: C4-C5-C6-Br7 115°; C5-C6-C8-Br9 64° | 0.00
- 2: C4-C5-C6-Br7 -60°; C5-C6-C8-Br9 171° | 1.54
- 3: C4-C5-C6-Br7 139°; C5-C6-C8-Br9 -63° | 2.69
- 4: C4-C5-C6-Br7 56°; C5-C6-C8-Br9 -68° | 3.94